Bracelet cut from lithium fluoride, Li30F30, computed

Root-mean-square spreads of the atoms along three axes (Å): as cut 4.7 × 4.3 × 1.0, relaxed 4.9 × 2.4 × 1.3

Energy released: 33.4 eV, ±2%

* * *

Fish cut from potassium bromide, K18Br18, heated, 1.5 ps at each temperature

| temperature (K) | bonds left from before heating | pieces | outcome |
| --- | --- | --- | --- |
| 300 | 100% | 1 | bends but holds |
| 700 | 87% | 1 | bends but holds |
| 1100 | 79% | 1 | rearranges |
| 1600 | 61% | 1 | loses its order |
| 2200 | 49% | 1 | loses its order |